Calculated geometry (gas phase, Å, at the energy minimum):

**C[C@@H]1C[C@@H](S(C)(=O)=O)CO1, C6H12O3S**

22
C6H12O3S
O -0.0651 -2.0019 1.2646
H -2.1328 -0.7411 -0.0730
H -0.2104 3.3985 0.1786
H -2.0770 -0.1017 -1.7284
C -1.6111 -0.0581 -0.7496
C -0.4777 2.8334 1.0706
C 1.8610 -2.3518 -0.4448
H 0.2802 -0.4002 -1.8122
O -1.6847 1.2690 -0.2704
H 1.2286 0.3089 0.8213
H 1.0697 1.4172 -0.5539
H 2.4662 -1.6296 0.0952
S 0.1478 -2.0310 -0.1554
H 2.0385 -3.3537 -0.0610
H -1.3924 3.2500 1.4861
C -0.0993 -0.3896 -0.7922
H 2.0545 -2.3178 -1.5133
O -0.6135 -2.9318 -0.9726
C -0.6696 1.3812 0.7216
H 0.3171 2.9417 1.8075
C 0.5398 0.7037 0.0766
H -0.9698 0.8049 1.6045

Rotational constants (GHz): 2.464, 0.755, 0.683

**C[C@@H]1C[C@H](S(C)(=O)=O)CO1, C6H12O3S**

22
C6H12O3S
C -1.4318 -0.1977 -0.8712
C 1.3929 -1.6628 -0.6520
C -0.9928 -0.6960 0.5099
O 0.5916 -2.3822 1.7135
H -1.2703 2.1937 0.1586
H -2.4512 0.1967 -0.8105
H 0.9730 3.0517 0.8139
H 1.7362 1.8693 -0.2584
O -0.5190 0.8351 -1.1857
H 0.7382 0.3014 1.3881
H 1.9991 -2.5606 -0.7508
H -0.7933 0.8496 2.0402
H 0.7333 3.1601 -0.9341
C -0.2964 0.5252 1.1296
H -1.3943 -0.9582 -1.6469
C -0.3687 1.5843 0.0188
H 1.9683 -0.8685 -0.1869
C 0.8427 2.4718 -0.0990
H -1.8262 -1.0722 1.1030
O -0.6937 -3.1557 -0.2687
S 0.0571 -2.1346 0.4051
H 1.0054 -1.3504 -1.6166

Rotational constants (GHz): 2.226, 0.819, 0.769

**C(=C/c1conn1)/c1ccncn1, C8H6N4O**

19
C8H6N4O
H -0.2410 -2.4122 -0.6876
N -3.0050 1.1086 0.8627
H 1.3287 1.7498 0.4854
N 4.2431 0.8774 -0.5888
C 0.1037 -1.4183 -0.4324
C -1.7211 1.4560 0.8321
H -1.4906 2.4607 1.1630
C 2.2760 -0.0495 -0.4175
N -0.6857 0.7142 0.4414
C -3.2673 -0.1368 0.4541
H -4.3056 -0.4413 0.4694
C 1.4213 -1.2008 -0.6117
C 2.1615 1.2172 0.0731
H -2.5098 -2.0035 -0.2988
N 3.6064 -0.1730 -0.8033
O 3.3346 1.8291 -0.0079
C -0.9590 -0.5329 0.0290
H 1.9859 -2.0433 -0.9912
C -2.2762 -1.0014 0.0291

Rotational constants (GHz): 2.316, 0.437, 0.368